**Vibrations, computed (isolated molecules, harmonic)**

C=C/C(Cc1ccccc1)=N\C, C11H13N:

Frequencies (harmonic, cm-1): 28, 56, 78, 90, 136, 201, 251, 264, 302, 355, 412, 417, 458, 484, 574, 616, 631, 711, 736, 746, 814, 845, 862, 915, 939, 958, 990, 1006, 1018, 1019, 1031, 1050, 1064, 1088, 1103, 1146, 1172, 1199, 1209, 1223, 1301, 1317, 1338, 1347, 1373, 1430, 1453, 1481, 1489, 1500, 1522, 1532, 1632, 1648, 1653, 1686, 3017, 3053, 3084, 3107, 3133, 3158, 3164, 3176, 3186, 3192, 3194, 3206, 3249
Zero-point energy: 555 kJ/mol
Entropy at 298.15 K (vibrations below 60 cm^-1 counted as 60): 447.0 J/(mol K)
Rotational constants (GHz): 1.778, 0.578, 0.508

C=CC/C(=N/C)C(=C)C, C8H13N:

Frequencies (harmonic, cm-1): 47, 69, 80, 143, 161, 172, 223, 260, 277, 321, 391, 406, 491, 576, 639, 663, 725, 800, 901, 923, 937, 947, 952, 1020, 1023, 1045, 1072, 1101, 1124, 1150, 1200, 1256, 1307, 1324, 1339, 1410, 1436, 1445, 1454, 1473, 1484, 1492, 1500, 1518, 1678, 1690, 1714, 3020, 3035, 3041, 3096, 3102, 3106, 3116, 3126, 3140, 3141, 3152, 3229, 3236
Zero-point energy: 502 kJ/mol
Entropy at 298.15 K (vibrations below 60 cm^-1 counted as 60): 426.8 J/(mol K)
Rotational constants (GHz): 2.156, 1.206, 0.986

C=CC/C(=N\C)C(=C)C, C8H13N:

Frequencies (harmonic, cm-1): 59, 67, 107, 122, 147, 188, 233, 245, 370, 399, 414, 452, 517, 552, 572, 650, 722, 813, 905, 923, 940, 945, 970, 1018, 1018, 1052, 1067, 1079, 1100, 1146, 1164, 1238, 1325, 1343, 1388, 1419, 1431, 1446, 1453, 1477, 1486, 1496, 1509, 1524, 1665, 1682, 1691, 3014, 3048, 3050, 3081, 3085, 3121, 3129, 3135, 3144, 3156, 3157, 3240, 3244
Zero-point energy: 503 kJ/mol
Entropy at 298.15 K (vibrations below 60 cm^-1 counted as 60): 421.8 J/(mol K)
Rotational constants (GHz): 1.951, 1.419, 0.995

C=CC/C(=N\C)C1CC1, C8H13N:

Frequencies (harmonic, cm-1): 31, 50, 98, 124, 148, 206, 217, 336, 349, 393, 496, 557, 592, 699, 778, 804, 834, 893, 919, 942, 945, 964, 1020, 1029, 1057, 1078, 1089, 1105, 1130, 1141, 1151, 1173, 1215, 1230, 1269, 1325, 1350, 1431, 1435, 1455, 1456, 1482, 1499, 1502, 1525, 1688, 1712, 3013, 3036, 3076, 3081, 3125, 3143, 3146, 3148, 3156, 3178, 3238, 3239, 3252
Zero-point energy: 507 kJ/mol
Entropy at 298.15 K (vibrations below 60 cm^-1 counted as 60): 415.1 J/(mol K)
Rotational constants (GHz): 2.133, 1.284, 1.003

C=CC/C(=N/C)C1CCC1, C9H15N:

Frequencies (harmonic, cm-1): 36, 62, 90, 136, 145, 171, 217, 289, 302, 319, 391, 444, 527, 567, 620, 734, 748, 797, 884, 912, 935, 942, 943, 946, 964, 1021, 1028, 1042, 1061, 1088, 1124, 1136, 1168, 1206, 1230, 1245, 1250, 1261, 1274, 1281, 1289, 1313, 1323, 1358, 1435, 1456, 1479, 1485, 1490, 1492, 1516, 1520, 1684, 1702, 3014, 3034, 3050, 3059, 3068, 3072, 3084, 3107, 3119, 3124, 3129, 3140, 3141, 3152, 3234
Zero-point energy: 584 kJ/mol
Entropy at 298.15 K (vibrations below 60 cm^-1 counted as 60): 432.1 J/(mol K)
Rotational constants (GHz): 1.532, 1.138, 0.709

C=CC/C(=N\C)OC(C)=O, C7H11NO2:

Frequencies (harmonic, cm-1): 51, 60, 69, 79, 93, 105, 175, 211, 269, 297, 352, 404, 457, 548, 561, 602, 642, 702, 818, 914, 934, 948, 975, 1018, 1029, 1070, 1082, 1106, 1139, 1159, 1211, 1266, 1283, 1320, 1334, 1409, 1440, 1452, 1471, 1480, 1487, 1496, 1524, 1696, 1758, 1810, 3022, 3054, 3067, 3089, 3102, 3140, 3144, 3145, 3160, 3183, 3241
Zero-point energy: 453 kJ/mol
Entropy at 298.15 K (vibrations below 60 cm^-1 counted as 60): 453.7 J/(mol K)
Rotational constants (GHz): 1.706, 1.092, 0.783